## Geometry (computed, isolated molecules, Å, at the energy minimum)

25
C9H7BrN4O4
N -0.4803 2.5144 3.5555
N -2.1065 -0.4597 -1.4066
N 2.6926 0.7979 1.8553
C 0.5011 1.3004 1.7533
O 0.3056 -1.2729 -2.4924
O -1.7576 2.0089 1.7562
H -3.8635 -0.5809 -1.9951
C -0.1661 -2.6199 -2.3755
H 0.4210 2.4974 3.9938
C -0.6898 1.9688 2.3383
C 0.0533 -0.0076 -0.4860
C -1.3663 0.2904 -0.6793
Br 3.2153 -1.9002 -2.3964
O -3.4031 0.0460 -1.4322
H -0.9638 -2.6737 -1.6383
C 0.7645 0.5397 0.6377
H -1.7817 1.1441 -0.1566
N 2.9071 -0.4620 -0.1101
H 0.6542 -3.2870 -2.1112
C 0.8147 -0.7571 -1.3551
C 2.2395 -0.9240 -1.1092
C 2.1609 0.2628 0.7706
H -0.5514 -2.8835 -3.3546
H -1.2400 3.0151 3.9777
O 1.6406 1.4428 2.4605

Structure: COc1c(Br)nc2noc(C(N)=O)c2c1/C=N/O